Computed enthalpies of homolysis (isolated molecules, 298.15 K, ±0.6 kcal/mol)

CS(=O)(=O)c1cccc(NC(=O)CC=O)c1:

bond: radicals formed | enthalpy of homolysis (kcal/mol)
C-S: methyl radical, [CH3] + O=CCC(=O)Nc1cccc([S](=O)=O)c1 | 71.8
C-C: [CH2]C(=O)Nc1cccc(S(C)(=O)=O)c1 + formyl radical, [CH]=O | 80.6
C-C: CS(=O)(=O)c1cccc(N[C]=O)c1 + [CH2]C=O | 81.5
C-S: C[S](=O)=O + O=CCC(=O)Nc1c[c]ccc1 | 82.9
C-N: CS(=O)(=O)c1cccc([NH])c1 + O=[C]CC=O | 87.5
C-H: CS(=O)(=O)c1cccc(NC(=O)[CH]C=O)c1 + hydrogen atom, [H] | 89.8
C-H: CS(=O)(=O)c1cccc(NC(=O)C[C]=O)c1 + hydrogen atom, [H] | 90.8
N-H: CS(=O)(=O)c1cccc([N]C(=O)CC=O)c1 + hydrogen atom, [H] | 100.6
C-H: [CH2]S(=O)(=O)c1cccc(NC(=O)CC=O)c1 + hydrogen atom, [H] | 104.3
C-H: CS(=O)(=O)c1c[c]cc(NC(=O)CC=O)c1 + hydrogen atom, [H] | 113.0
C-N: CS(=O)(=O)c1c[c]ccc1 + [NH]C(=O)CC=O | 113.1
C-H: CS(=O)(=O)c1cc[c]c(NC(=O)CC=O)c1 + hydrogen atom, [H] | 113.4
C-H: CS(=O)(=O)c1[c]c(NC(=O)CC=O)ccc1 + hydrogen atom, [H] | 113.9
C-H: CS(=O)(=O)c1[c]ccc(NC(=O)CC=O)c1 + hydrogen atom, [H] | 115.0

CS(=O)(=O)c1cccc(NC(=O)CCO)c1:

C-S: methyl radical, [CH3] + O=C(CCO)Nc1cccc([S](=O)=O)c1 | 71.8
C-S: C[S](=O)=O + O=C(CCO)Nc1c[c]ccc1 | 83.1
C-C: [CH2]C(=O)Nc1cccc(S(C)(=O)=O)c1 + [CH2]O | 85.8
C-N: CS(=O)(=O)c1cccc([NH])c1 + O=[C]CCO | 86.0
C-C: CS(=O)(=O)c1cccc(N[C]=O)c1 + [CH2]CO | 90.8
C-H: CS(=O)(=O)c1cccc(NC(=O)C[CH]O)c1 + hydrogen atom, [H] | 94.5
C-H: CS(=O)(=O)c1cccc(NC(=O)[CH]CO)c1 + hydrogen atom, [H] | 95.7
C-O: [CH2]CC(=O)Nc1cccc(S(C)(=O)=O)c1 + hydroxyl radical, [OH] | 96.8
N-H: CS(=O)(=O)c1cccc([N]C(=O)CCO)c1 + hydrogen atom, [H] | 98.1
C-H: [CH2]S(=O)(=O)c1cccc(NC(=O)CCO)c1 + hydrogen atom, [H] | 104.3
O-H: CS(=O)(=O)c1cccc(NC(=O)CC[O])c1 + hydrogen atom, [H] | 106.7
C-N: CS(=O)(=O)c1c[c]ccc1 + [NH]C(=O)CCO | 111.5
C-H: CS(=O)(=O)c1c[c]cc(NC(=O)CCO)c1 + hydrogen atom, [H] | 112.9
C-H: CS(=O)(=O)c1cc[c]c(NC(=O)CCO)c1 + hydrogen atom, [H] | 113.4
C-H: CS(=O)(=O)c1[c]ccc(NC(=O)CCO)c1 + hydrogen atom, [H] | 115.0
C-H: CS(=O)(=O)c1[c]c(NC(=O)CCO)ccc1 + hydrogen atom, [H] | 115.0

CS(=O)(=O)c1cccc(NC(=O)CO)c1:

C-S: methyl radical, [CH3] + O=C(CO)Nc1cccc([S](=O)=O)c1 | 71.9
C-S: C[S](=O)=O + O=C(CO)Nc1c[c]ccc1 | 83.0
C-H: CS(=O)(=O)c1cccc(NC(=O)[CH]O)c1 + hydrogen atom, [H] | 84.1
C-C: CS(=O)(=O)c1cccc(N[C]=O)c1 + [CH2]O | 86.0
C-N: CS(=O)(=O)c1cccc([NH])c1 + O=[C]CO | 86.8
C-O: [CH2]C(=O)Nc1cccc(S(C)(=O)=O)c1 + hydroxyl radical, [OH] | 91.8
N-H: CS(=O)(=O)c1cccc([N]C(=O)CO)c1 + hydrogen atom, [H] | 98.0
C-H: [CH2]S(=O)(=O)c1cccc(NC(=O)CO)c1 + hydrogen atom, [H] | 104.3
O-H: CS(=O)(=O)c1cccc(NC(=O)C[O])c1 + hydrogen atom, [H] | 105.3
C-N: CS(=O)(=O)c1c[c]ccc1 + [NH]C(=O)CO | 111.4
C-H: CS(=O)(=O)c1c[c]cc(NC(=O)CO)c1 + hydrogen atom, [H] | 112.8
C-H: CS(=O)(=O)c1cc[c]c(NC(=O)CO)c1 + hydrogen atom, [H] | 113.5
C-H: CS(=O)(=O)c1[c]ccc(NC(=O)CO)c1 + hydrogen atom, [H] | 114.8
C-H: CS(=O)(=O)c1[c]c(NC(=O)CO)ccc1 + hydrogen atom, [H] | 115.1